Calculated electron affinities of radicals (isolated molecules, 298.15 K, machine-learned potential, ±2 kJ/mol)

| radical | anion | electron affinity (kJ/mol) |
| --- | --- | --- |
| CC1CN(P(C)C)C[N]1 | CC1CN(P(C)C)C[N-]1 | 110.9 |
| C=CN(C)[CH]C(N)=O | C=CN(C)[CH-]C(N)=O | 139.9 |
| [CH2]C(=O)NCCCCBr | [CH2-]C(=O)NCCCCBr | 181.4 |
| [CH2]C(=O)N1CCN([N+](=O)[O-])CC1 | [CH2-]C(=O)N1CCN([N+](=O)[O-])CC1 | 206.4 |
| O=CC1CC[C](C2CO2)C1=O | O=CC1CC[C-](C2CO2)C1=O | 221.5 |
| COC1=NC(Cl)=C[N]1 | COc1nc(Cl)c[n-]1 | 241.9 |
| CC(=O)[N]CCCCBr | CC(=O)[N-]CCCCBr | 283.0 |
| O=C[C]1CCC(C2CO2)C1=O | O=C[C-]1CCC(C2CO2)C1=O | 283.8 |
| C=CN(C)CC([NH])=O | C=CN(C)CC([NH-])=O | 299.8 |